**Calculated conformers (isolated molecules, atoms numbered as in the SMILES, hydrogens last, ±0.4 kJ/mol)**

N#CN[C@H]1C[C@H]1CCO

{"conformer": "1", "shape": "C2-N3-C4-C5 86°; C5-C6-C7-C8 156°; C6-C7-C8-O9 -65°; C7-C8-O9-H19 178°; hydrogen bond N3-H···O9 2.06 Å", "delta_e_kj_per_mol": 0.0}
{"conformer": "2", "shape": "C2-N3-C4-C5 -143°; C5-C6-C7-C8 179°; C6-C7-C8-O9 -50°; C7-C8-O9-H19 -64°; hydrogen bond O9-H···N1 2.22 Å", "delta_e_kj_per_mol": 7.7}
{"conformer": "3", "shape": "C2-N3-C4-C5 -154°; C5-C6-C7-C8 162°; C6-C7-C8-O9 62°; C7-C8-O9-H19 -173°", "delta_e_kj_per_mol": 10.0}
{"conformer": "4", "shape": "C2-N3-C4-C5 -145°; C5-C6-C7-C8 -88°; C6-C7-C8-O9 -61°; C7-C8-O9-H19 -67°", "delta_e_kj_per_mol": 13.1}
{"conformer": "5", "shape": "C2-N3-C4-C5 69°; C5-C6-C7-C8 156°; C6-C7-C8-O9 61°; C7-C8-O9-H19 178°", "delta_e_kj_per_mol": 14.4}

N#CN[C@H]1C[C@@H]1CCO

{"conformer": "1", "shape": "C2-N3-C4-C5 -136°; C5-C6-C7-C8 -155°; C6-C7-C8-O9 64°; C7-C8-O9-H19 -94°", "delta_e_kj_per_mol": 0.0}
{"conformer": "2", "shape": "C2-N3-C4-C5 76°; C5-C6-C7-C8 -157°; C6-C7-C8-O9 59°; C7-C8-O9-H19 173°", "delta_e_kj_per_mol": 7.1}
{"conformer": "3", "shape": "C2-N3-C4-C5 -144°; C5-C6-C7-C8 -154°; C6-C7-C8-O9 179°; C7-C8-O9-H19 180°", "delta_e_kj_per_mol": 8.3}
{"conformer": "4", "shape": "C2-N3-C4-C5 75°; C5-C6-C7-C8 85°; C6-C7-C8-O9 63°; C7-C8-O9-H19 -178°", "delta_e_kj_per_mol": 9.5}
{"conformer": "5", "shape": "C2-N3-C4-C5 78°; C5-C6-C7-C8 -151°; C6-C7-C8-O9 -58°; C7-C8-O9-H19 -70°", "delta_e_kj_per_mol": 10.2}

CS(=O)(=O)c1[nH]ncc1/N=C\n1nnc(Cl)n1

{"conformer": "1", "shape": "C1-S2-C5-N6 104°; C8-C9-N10-C11 114°; N10-C11-N12-N13 170°", "delta_e_kj_per_mol": 0.0}
{"conformer": "2", "shape": "C1-S2-C5-N6 -104°; C8-C9-N10-C11 -114°; N10-C11-N12-N13 13°", "delta_e_kj_per_mol": 3.2}

CC(C)(CS(C)(=O)=O)c1ccco1

{"conformer": "1", "shape": "C1-C2-C4-S5 174°; C2-C4-S5-C6 -76°; C1-C2-C9-C10 125°", "delta_e_kj_per_mol": 0.0}
{"conformer": "2", "shape": "C1-C2-C4-S5 57°; C2-C4-S5-C6 174°; C1-C2-C9-C10 -1°", "delta_e_kj_per_mol": 9.6}
{"conformer": "3", "shape": "C1-C2-C4-S5 -72°; C2-C4-S5-C6 -87°; C1-C2-C9-C10 -5°", "delta_e_kj_per_mol": 10.1}
{"conformer": "4", "shape": "C1-C2-C4-S5 172°; C2-C4-S5-C6 166°; C1-C2-C9-C10 -111°", "delta_e_kj_per_mol": 11.1}
{"conformer": "5", "shape": "C1-C2-C4-S5 71°; C2-C4-S5-C6 87°; C1-C2-C9-C10 -120°", "delta_e_kj_per_mol": 12.2}

O=C(CCc1ccccc1)NCO

{"conformer": "1", "shape": "O1-C2-C3-C4 87°; C2-C3-C4-C5 68°; C3-C4-C5-C6 79°; O1-C2-N11-C12 -7°; C2-N11-C12-O13 -59°; hydrogen bond O13-H···O1 2.21 Å", "delta_e_kj_per_mol": 0.0}
{"conformer": "2", "shape": "O1-C2-C3-C4 -59°; C2-C3-C4-C5 -64°; C3-C4-C5-C6 -85°; O1-C2-N11-C12 5°; C2-N11-C12-O13 63°; hydrogen bond O13-H···O1 2.27 Å", "delta_e_kj_per_mol": 0.1}
{"conformer": "3", "shape": "O1-C2-C3-C4 -50°; C2-C3-C4-C5 -66°; C3-C4-C5-C6 93°; O1-C2-N11-C12 -4°; C2-N11-C12-O13 -65°", "delta_e_kj_per_mol": 0.4}
{"conformer": "4", "shape": "O1-C2-C3-C4 41°; C2-C3-C4-C5 -177°; C3-C4-C5-C6 -90°; O1-C2-N11-C12 -5°; C2-N11-C12-O13 -64°; hydrogen bond O13-H···O1 2.30 Å", "delta_e_kj_per_mol": 4.7}
{"conformer": "5", "shape": "O1-C2-C3-C4 13°; C2-C3-C4-C5 -179°; C3-C4-C5-C6 -89°; O1-C2-N11-C12 7°; C2-N11-C12-O13 63°", "delta_e_kj_per_mol": 5.1}

CS[C@H]1COC[C@H]2[C@H]([C@@H](C)C3CCCCCC3)CN[C@H]21

{"conformer": "1", "shape": "C1-S2-C3-C4 -64°; C7-C8-C9-C10 63°; C8-C9-C11-C12 -72°", "delta_e_kj_per_mol": 0.0}
{"conformer": "2", "shape": "C1-S2-C3-C4 156°; C7-C8-C9-C10 -56°; C8-C9-C11-C12 146°", "delta_e_kj_per_mol": 8.0}
{"conformer": "3", "shape": "C1-S2-C3-C4 157°; C7-C8-C9-C10 63°; C8-C9-C11-C12 -66°", "delta_e_kj_per_mol": 8.3}
{"conformer": "4", "shape": "C1-S2-C3-C4 76°; C7-C8-C9-C10 63°; C8-C9-C11-C12 -58°", "delta_e_kj_per_mol": 10.5}
{"conformer": "5", "shape": "C1-S2-C3-C4 152°; C7-C8-C9-C10 53°; C8-C9-C11-C12 155°; S2 on C3 axial; C8 on C7 axial; N19 on C20 equatorial", "delta_e_kj_per_mol": 11.6}